## Computed bond strengths (gas phase, 298.15 K, from a machine-learned potential, ±1.8 kJ/mol)

### C=C(O)CCl

bond: radicals formed | bond dissociation enthalpy (kJ/mol)
- C-O: C=[C]CCl + hydroxyl radical, [OH] | 454.1
- C-C: C=[C]O + [CH2]Cl | 414.5
- C-Cl: [CH2]C(=C)O + chlorine atom, [Cl] | 296.8
- C-H: [CH]=C(O)CCl + hydrogen atom, [H] | 478.7
- O-H: C=C([O])CCl + hydrogen atom, [H] | 357.3
- C-H: C=C(O)[CH]Cl + hydrogen atom, [H] | 356.5

### C=C(O)CF

- C-O: C=[C]CF + hydroxyl radical, [OH] | 459.9
- C-C: C=[C]O + [CH2]F | 425.8
- C-F: [CH2]C(=C)O + fluorine atom, [F] | 411.9
- C-H: [CH]=C(O)CF + hydrogen atom, [H] | 476.1
- O-H: C=C([O])CF + hydrogen atom, [H] | 352.9
- C-H: C=C(O)[CH]F + hydrogen atom, [H] | 365.0

### C=C(O)CO

- C-O: C=[C]CO + hydroxyl radical, [OH] | 464.0
- C-C: C=[C]O + [CH2]O | 413.1
- C-O: [CH2]C(=C)O + hydroxyl radical, [OH] | 343.0
- C-H: [CH]=C(O)CO + hydrogen atom, [H] | 476.4
- O-H: C=C([O])CO + hydrogen atom, [H] | 346.6
- C-H: C=C(O)[CH]O + hydrogen atom, [H] | 344.4
- O-H: C=C(O)C[O] + hydrogen atom, [H] | 439.4

### C=C(O)COC(C)=O

- C-O: C=[C]COC(C)=O + hydroxyl radical, [OH] | 471.2
- C-C: C=[C]O + [CH2]OC(C)=O | 426.8
- C-O: [CH2]C(=C)O + CC([O])=O | 323.2
- C-O: C=C(O)C[O] + acetyl radical, C[C]=O | 419.8
- C-C: C=C(O)CO[C]=O + methyl radical, [CH3] | 403.8
- C-H: [CH]=C(O)COC(C)=O + hydrogen atom, [H] | 482.0
- O-H: C=C([O])COC(C)=O + hydrogen atom, [H] | 365.5
- C-H: C=C(O)[CH]OC(C)=O + hydrogen atom, [H] | 367.8
- C-H: [CH2]C(=O)OCC(=C)O + hydrogen atom, [H] | 412.7

### C=C(O)COc1ccccc1

- C-O: C=[C]COc1ccccc1 + hydroxyl radical, [OH] | 461.2
- C-C: C=[C]O + [CH2]Oc1ccccc1 | 413.4
- C-O: [CH2]C(=C)O + phenoxy radical, [O]c1ccccc1 | 224.5
- C-O: C=C(O)C[O] + phenyl radical, [c]1ccccc1 | 420.2
- C-H: [CH]=C(O)COc1ccccc1 + hydrogen atom, [H] | 478.1
- O-H: C=C([O])COc1ccccc1 + hydrogen atom, [H] | 353.9
- C-H: C=C(O)[CH]Oc1ccccc1 + hydrogen atom, [H] | 352.8
- C-H: C=C(O)COc1[c]cccc1 + hydrogen atom, [H] | 471.7
- C-H: C=C(O)COc1c[c]ccc1 + hydrogen atom, [H] | 471.5
- C-H: C=C(O)COc1cc[c]cc1 + hydrogen atom, [H] | 475.5

### C=C(O)CS

- C-O: C=[C]CS + hydroxyl radical, [OH] | 457.5
- C-C: C=[C]O + [CH2]S | 401.6
- C-S: [CH2]C(=C)O + sulfanyl radical, [SH] | 263.3
- C-H: [CH]=C(O)CS + hydrogen atom, [H] | 478.4
- O-H: C=C([O])CS + hydrogen atom, [H] | 358.1
- C-H: C=C(O)[CH]S + hydrogen atom, [H] | 355.0
- S-H: C=C(O)C[S] + hydrogen atom, [H] | 367.0

### C=C(O)CS(C)(=O)=O

- C-O: C=[C]CS(C)(=O)=O + hydroxyl radical, [OH] | 467.3
- C-C: C=[C]O + [CH2]S(C)(=O)=O | 445.3
- C-S: [CH2]C(=C)O + C[S](=O)=O | 257.3
- C-S: C=C(O)C[S](=O)=O + methyl radical, [CH3] | 309.1
- C-H: [CH]=C(O)CS(C)(=O)=O + hydrogen atom, [H] | 482.4
- O-H: C=C([O])CS(C)(=O)=O + hydrogen atom, [H] | 364.4
- C-H: C=C(O)[CH]S(C)(=O)=O + hydrogen atom, [H] | 364.7
- C-H: [CH2]S(=O)(=O)CC(=C)O + hydrogen atom, [H] | 440.3

### C=C(O)CS(C)=O

- C-O: C=[C]CS(C)=O + hydroxyl radical, [OH] | 472.5
- C-C: C=[C]O + [CH2]S(C)=O | 441.2
- C-S: [CH2]C(=C)O + C[S]=O | 191.0
- C-S: C=C(O)C[S]=O + methyl radical, [CH3] | 241.3
- C-H: [CH]=C(O)CS(C)=O + hydrogen atom, [H] | 482.3
- O-H: C=C([O])CS(C)=O + hydrogen atom, [H] | 368.6
- C-H: C=C(O)[CH]S(C)=O + hydrogen atom, [H] | 365.0
- C-H: [CH2]S(=O)CC(=C)O + hydrogen atom, [H] | 430.1